Computed forces (±0.009 eV/Å), one bond to hydrogen stretched or pressed. Atoms in the order of the SMILES, hydrogens last

molecule                            bond     relaxed length (Å)  length (Å)  force on H, away from its neighbour (eV/Å)  energy above the relaxed shape (eV)
Nc1ccc([C@@H]2C[C@@H]2/C=C\S)cc1    S11–H24  1.335               1.603       -3.594                                      0.607
C[C@@H]1C(=O)NC(=O)[C@H]1C(=O)O     C1–H13   1.090               1.200       -2.631                                      0.160
C=C(C)[C@@H]1[C@@H]2C=CC=C[C@@H]21  C10–H22  1.081               1.405       -4.568                                      1.009